Computed positions (Å) and forces (kcal/mol/Å, ±0.2), distorted molecules. Atoms in the order of the SMILES, hydrogens last

## CC(=O)C[C@H](N)C[S@@](C)=O

Energy above the relaxed shape: 29.2 kcal/mol

23
positions, forces
C -0.550 -1.147 2.732 0.3 -0.3 -0.5
C -0.681 -1.383 1.255 -0.8 -1.6 -0.6
O -1.748 -1.610 0.723 0.3 -0.1 1.1
C 0.598 -1.321 0.446 -1.0 -0.3 -1.3
C 0.385 -0.969 -1.028 -3.0 1.2 -2.4
N 1.621 -0.939 -1.808 -0.4 -0.4 1.0
C -0.354 0.352 -1.229 2.1 4.0 22.3
S 0.428 1.725 -0.238 92.2 29.6 -378.4
C -0.614 3.007 -1.073 1.3 -8.0 22.3
O 0.149 1.630 1.038 -92.0 -25.5 333.0
H 0.273 -1.733 3.142 0.0 0.0 0.0
H -1.479 -1.389 3.236 -0.4 0.1 0.4
H -0.307 -0.093 2.871 -0.1 0.1 0.9
H 1.290 -0.624 0.920 1.3 -0.6 0.3
H 1.057 -2.313 0.506 0.5 0.4 0.7
H -0.258 -1.733 -1.464 0.7 -1.8 -0.1
H 2.067 -1.847 -1.788 0.4 -0.4 -0.1
H 2.279 -0.287 -1.399 -0.4 0.9 0.0
H -1.359 0.309 -0.812 -3.9 -4.4 -2.9
H -0.389 0.580 -2.295 3.3 6.4 4.3
H -0.479 3.078 -2.150 5.0 -6.4 2.9
H -1.642 2.754 -0.818 -3.0 3.8 -2.3
H -0.328 3.940 -0.596 -2.5 3.3 -0.8

## CC(C)c1cc([N+](=O)[O-])[nH]n1

Energy above the relaxed shape: 22.6 kcal/mol

20
positions, forces
C -1.473 1.355 1.345 -31.0 -5.5 28.5
C -0.597 1.459 0.143 56.4 1.4 5.9
C -1.397 1.639 -1.132 33.0 33.9 -24.4
C 0.414 0.281 0.093 -49.3 45.5 -9.3
C 0.067 -1.045 -0.091 -48.6 -69.9 -14.8
C 1.295 -1.655 -0.080 9.4 -69.9 0.8
N 1.614 -3.114 -0.181 22.6 -7.4 -42.7
O 2.795 -3.537 -0.269 -27.9 39.4 19.7
O 0.669 -3.841 -0.413 -16.2 2.4 13.2
N 2.270 -0.788 0.071 -61.7 68.5 10.8
N 1.714 0.488 0.175 21.2 -23.9 -0.7
H -2.101 2.263 1.476 5.0 -13.5 -7.7
H -0.917 1.277 2.284 3.5 -2.7 -5.0
H -2.144 0.460 1.299 9.4 16.8 -1.1
H 0.110 2.309 0.308 -17.4 -4.9 -7.6
H -0.676 1.718 -2.007 -19.2 8.3 22.3
H -1.937 0.754 -1.378 -22.9 -11.2 3.2
H -2.027 2.584 -1.051 14.3 -33.4 -7.0
H -0.954 -1.639 -0.297 60.3 42.1 16.9
H 3.224 -0.834 0.038 58.7 -16.0 -1.0

## CC#CCC(=O)C(=O)CC(C)C

Energy above the relaxed shape: 13.1 kcal/mol

26
positions, forces
C 1.990 -2.228 -1.882 0.6 0.1 0.2
C 1.269 -0.992 -2.164 -0.4 0.3 -0.1
C 0.667 0.023 -2.415 0.1 -0.2 0.0
C -0.073 1.269 -2.610 -0.5 -0.2 0.1
C -0.442 1.813 -1.244 0.6 0.8 0.1
O 0.014 2.831 -0.780 -0.3 -0.5 -0.3
C -1.479 0.998 -0.454 -0.2 1.0 0.3
O -2.320 0.385 -1.073 0.1 -0.4 0.0
C -1.372 1.050 1.039 0.1 2.7 1.0
C -0.171 0.228 1.532 -3.8 -12.4 -25.7
C 0.030 0.462 3.024 -2.1 -10.5 -3.4
C -0.378 -1.276 1.105 26.6 26.8 217.1
H 1.873 -2.938 -2.698 -0.2 -0.1 -0.1
H 1.611 -2.689 -0.971 0.0 -0.1 0.0
H 3.053 -2.033 -1.748 -0.2 0.0 0.0
H -0.987 1.075 -3.171 0.2 0.0 0.0
H 0.526 2.015 -3.127 0.2 0.1 0.0
H -2.297 0.659 1.463 0.1 -0.1 0.0
H -1.243 2.091 1.339 -0.5 0.6 -0.2
H 0.721 0.580 1.006 0.3 2.6 0.5
H -0.856 0.152 3.579 -0.1 0.0 0.8
H 0.877 -0.113 3.396 0.5 -0.2 0.6
H 0.212 1.515 3.235 -0.3 -0.6 -1.8
H -1.243 -1.634 1.754 16.0 4.5 -27.5
H -0.498 -1.438 0.167 -17.4 -22.6 -137.9
H 0.501 -1.827 1.571 -19.8 8.6 -23.8